Computed tautomers (isolated molecules, 298.15 K, ±0.02 eV)

tautomer A: tautomer B; ΔH (A to B) (eV); ΔG (A to B) (eV); B at equilibrium (%)
COC(=O)c1ncccc1C(C)=O: C=C(O)c1cccnc1C(=O)OC; 0.404; 0.443; <1
COC(=O)c1ncccc1C(N)=O: COC(=O)c1ncccc1C(=N)O; 0.534; 0.552; <1
COC(=O)c1ncccc1N: COC(=O)C1N=CC=CC1=N; 1.400; 1.370; <1
COC(=O)c1ncccc1N: COC(=O)C1=NC=CCC1=N; 1.461; 1.435; <1
COc1cccnc1C: C=C1NC=CC=C1OC; 0.945; 0.954; <1
COc1cccnc1C(N)=O: COc1cccnc1C(=N)O; 0.487; 0.515; <1
COc1cccnc1O: COc1ccc[nH]c1=O; -0.018; -0.020; 68
COc1cccnc1OC(C)=O: C=C(O)Oc1ncccc1OC; 0.966; 1.010; <1
COc1ncccc1O: COC1=NC=CCC1=O; 0.907; 0.873; <1